**Computed reaction enthalpies from bond strengths (gas phase, 298.15 K, bond dissociation enthalpies in kJ/mol, machine-learned potential, ±2 kJ/mol)**

CC(C)c1ccc(F)s1 + [H][H] → F + CC(C)c1cccs1
Broken: F-C in CC(C)c1ccc(F)s1 518.7, H-H in [H][H] 435.4
Formed: F-H in F 570.3, C-H in CC(C)c1cccs1 491.4
ΔH = 954.1 - 1061.7 = -107.6 kJ/mol

COC(=O)C(O)C(F)(F)F + O → O=C(OCO)C(O)C(F)(F)F + [H][H]
Broken: C-H in COC(=O)C(O)C(F)(F)F 421.1, O-H in O 496.4
Formed: C-O in O=C(OCO)C(O)C(F)(F)F 422.6, H-H in [H][H] 435.4
ΔH = 917.5 - 858.0 = 59.5 kJ/mol

CSCCCCCc1ccccc1 + CCl → CCCCSC + ClCCc1ccccc1
Broken: C-C in CSCCCCCc1ccccc1 374.8, C-Cl in CCl 349.7
Formed: C-C in CCCCSC 373.8, C-Cl in ClCCc1ccccc1 357.8
ΔH = 724.5 - 731.6 = -7.1 kJ/mol

CC1CCC(C(C)(C)C)CC1 + [H][H] → CC1CCC(C(C)C)CC1 + C
Broken: C-C in CC1CCC(C(C)(C)C)CC1 357.8, H-H in [H][H] 435.4
Formed: C-H in CC1CCC(C(C)C)CC1 403.2, C-H in C 438.0
ΔH = 793.2 - 841.2 = -48.0 kJ/mol

COC(=N)CCCO + S → OCCCS + COC=N
Broken: C-C in COC(=N)CCCO 398.5, S-H in S 380.5
Formed: C-S in OCCCS 313.7, C-H in COC=N 424.7
ΔH = 779.0 - 738.4 = 40.6 kJ/mol